Tautomers (computed, gas phase, 298.15 K, machine-learned potential, ±0.4 kcal/mol):

tautomer A	tautomer B	ΔH (A to B) (kcal/mol)	ΔG (A to B) (kcal/mol)
Fc1csc(S)n1	Fc1csc(=S)[nH]1	1.4	1.9
CC(=O)NC(CO)CO	C=C(O)NC(CO)CO	27.9	28.8
CC(=O)NC(CO)CO	CC(O)=NC(CO)CO	11.8	12.7
O=C(CC1CC1)NCF	OC(CC1CC1)=NCF	11.0	11.1
O=C(CC1CC1)NCF	OC(=CC1CC1)NCF	19.0	19.3
C=CCCC=N	C=CCC=CN	1.3	1.7